Bonds broken and formed, computed (gas phase, 298.15 K, bond dissociation enthalpies in kJ/mol, ±2 kJ/mol):

COC(NC(=O)c1ccccc1)C1CC1 + methane, C -> COC(C)NC(=O)c1ccccc1 + cyclopropane, C1CC1
Broken: C-C in COC(NC(=O)c1ccccc1)C1CC1 401, C-H in methane, C 438
Formed: C-C in COC(C)NC(=O)c1ccccc1 365, C-H in cyclopropane, C1CC1 455
ΔH = 839 - 820 = 19 kJ/mol

CP(C)CC(=O)C(=O)CCCl + chloromethane, CCl -> methane, C + CP(C)CC(=O)C(=O)C(Cl)CCl
Broken: H-C in CP(C)CC(=O)C(=O)CCCl 385, C-Cl in chloromethane, CCl 350
Formed: H-C in methane, C 438, C-Cl in CP(C)CC(=O)C(=O)C(Cl)CCl 306
ΔH = 735 - 744 = -9 kJ/mol